Bond dissociation enthalpies (calculated, gas phase, 298.15 K, from a machine-learned potential, ±2 kJ/mol):

**O=C(OCCO)c1cccc([N+](=O)[O-])c1**

| bond | radicals formed | bond dissociation enthalpy (kJ/mol) |
| --- | --- | --- |
| C-N | O=C(OCCO)c1c[c]ccc1 + O=[N+][O-] | 304 |
| C-C | [CH2]OC(=O)c1cccc([N+](=O)[O-])c1 + [CH2]O | 365 |
| C-H | O=C(OC[CH]O)c1cccc([N+](=O)[O-])c1 + [H] | 382 |
| C-O | [O]C(=O)c1cccc([N+](=O)[O-])c1 + [CH2]CO | 384 |
| C-O | [CH2]COC(=O)c1cccc([N+](=O)[O-])c1 + [OH] | 399 |
| C-H | O=C(O[CH]CO)c1cccc([N+](=O)[O-])c1 + [H] | 417 |
| C-O | O=[C]c1cccc([N+](=O)[O-])c1 + [O]CCO | 423 |
| O-H | [O]CCOC(=O)c1cccc([N+](=O)[O-])c1 + [H] | 446 |
| C-C | O=[C]OCCO + O=[N+]([O-])c1c[c]ccc1 | 449 |
| C-H | O=C(OCCO)c1c[c]cc([N+](=O)[O-])c1 + [H] | 477 |
| C-H | O=C(OCCO)c1[c]ccc([N+](=O)[O-])c1 + [H] | 479 |
| C-H | O=C(OCCO)c1cc[c]c([N+](=O)[O-])c1 + [H] | 484 |
| C-H | O=C(OCCO)c1[c]c([N+](=O)[O-])ccc1 + [H] | 486 |

**O=C(OCCc1ccccc1)c1cccc(F)c1**

| bond | radicals formed | bond dissociation enthalpy (kJ/mol) |
| --- | --- | --- |
| C-C | [CH2]OC(=O)c1cccc(F)c1 + [CH2]c1ccccc1 | 327 |
| C-H | O=C(OC[CH]c1ccccc1)c1cccc(F)c1 + [H] | 375 |
| C-O | [O]C(=O)c1cccc(F)c1 + [CH2]Cc1ccccc1 | 382 |
| C-H | O=C(O[CH]Cc1ccccc1)c1cccc(F)c1 + [H] | 412 |
| C-O | O=[C]c1cccc(F)c1 + [O]CCc1ccccc1 | 424 |
| C-C | [CH2]COC(=O)c1cccc(F)c1 + [c]1ccccc1 | 436 |
| C-C | O=[C]OCCc1ccccc1 + Fc1c[c]ccc1 | 450 |
| C-H | O=C(OCCc1[c]cccc1)c1cccc(F)c1 + [H] | 470 |
| C-H | O=C(OCCc1c[c]ccc1)c1cccc(F)c1 + [H] | 471 |
| C-H | O=C(OCCc1cc[c]cc1)c1cccc(F)c1 + [H] | 473 |
| C-H | O=C(OCCc1ccccc1)c1c[c]cc(F)c1 + [H] | 474 |
| C-H | O=C(OCCc1ccccc1)c1[c]ccc(F)c1 + [H] | 480 |
| C-H | O=C(OCCc1ccccc1)c1cc[c]c(F)c1 + [H] | 482 |
| C-H | O=C(OCCc1ccccc1)c1[c]c(F)ccc1 + [H] | 487 |
| C-F | O=C(OCCc1ccccc1)c1c[c]ccc1 + [F] | 529 |

**O=C(OCCl)c1cccc(CO)c1**

| bond | radicals formed | bond dissociation enthalpy (kJ/mol) |
| --- | --- | --- |
| C-O | [CH2]c1cccc(C(=O)OCCl)c1 + [OH] | 341 |
| C-Cl | [CH2]OC(=O)c1cccc(CO)c1 + [Cl] | 344 |
| C-H | O=C(OCCl)c1cccc([CH]O)c1 + [H] | 353 |
| C-O | [O]C(=O)c1cccc(CO)c1 + [CH2]Cl | 361 |
| C-O | O=[C]c1cccc(CO)c1 + [O]CCl | 405 |
| C-H | O=C(O[CH]Cl)c1cccc(CO)c1 + [H] | 413 |
| C-C | O=C(OCCl)c1c[c]ccc1 + [CH2]O | 416 |
| O-H | [O]Cc1cccc(C(=O)OCCl)c1 + [H] | 439 |
| C-C | O=[C]OCCl + OCc1c[c]ccc1 | 454 |
| C-H | O=C(OCCl)c1c[c]cc(CO)c1 + [H] | 473 |
| C-H | O=C(OCCl)c1cc[c]c(CO)c1 + [H] | 476 |
| C-H | O=C(OCCl)c1[c]ccc(CO)c1 + [H] | 477 |
| C-H | O=C(OCCl)c1[c]c(CO)ccc1 + [H] | 480 |

**O=C(OCCl)c1cccc(Cl)c1**

| bond | radicals formed | bond dissociation enthalpy (kJ/mol) |
| --- | --- | --- |
| C-Cl | [CH2]OC(=O)c1cccc(Cl)c1 + [Cl] | 338 |
| C-O | [O]C(=O)c1cccc(Cl)c1 + [CH2]Cl | 356 |
| C-Cl | O=C(OCCl)c1c[c]ccc1 + [Cl] | 398 |
| C-O | O=[C]c1cccc(Cl)c1 + [O]CCl | 400 |
| C-H | O=C(O[CH]Cl)c1cccc(Cl)c1 + [H] | 406 |
| C-C | O=[C]OCCl + Clc1c[c]ccc1 | 446 |
| C-H | O=C(OCCl)c1c[c]cc(Cl)c1 + [H] | 474 |
| C-H | O=C(OCCl)c1cc[c]c(Cl)c1 + [H] | 480 |
| C-H | O=C(OCCl)c1[c]ccc(Cl)c1 + [H] | 480 |
| C-H | O=C(OCCl)c1[c]c(Cl)ccc1 + [H] | 485 |

**O=C(OCCl)c1cccc(O)c1**

| bond | radicals formed | bond dissociation enthalpy (kJ/mol) |
| --- | --- | --- |
| C-Cl | [CH2]OC(=O)c1cccc(O)c1 + [Cl] | 344 |
| C-O | [O]C(=O)c1cccc(O)c1 + [CH2]Cl | 361 |
| O-H | [O]c1cccc(C(=O)OCCl)c1 + [H] | 374 |
| C-O | O=[C]c1cccc(O)c1 + [O]CCl | 405 |
| C-H | O=C(O[CH]Cl)c1cccc(O)c1 + [H] | 411 |
| C-C | O=[C]OCCl + Oc1c[c]ccc1 | 455 |
| C-O | O=C(OCCl)c1c[c]ccc1 + [OH] | 469 |
| C-H | O=C(OCCl)c1c[c]cc(O)c1 + [H] | 474 |
| C-H | O=C(OCCl)c1[c]ccc(O)c1 + [H] | 480 |
| C-H | O=C(OCCl)c1cc[c]c(O)c1 + [H] | 481 |
| C-H | O=C(OCCl)c1[c]c(O)ccc1 + [H] | 484 |

**O=C(OCCl)c1cccc(S)c1**

| bond | radicals formed | bond dissociation enthalpy (kJ/mol) |
| --- | --- | --- |
| C-Cl | [CH2]OC(=O)c1cccc(S)c1 + [Cl] | 338 |
| S-H | O=C(OCCl)c1cccc([S])c1 + [H] | 341 |
| C-O | [O]C(=O)c1cccc(S)c1 + [CH2]Cl | 356 |
| C-S | O=C(OCCl)c1c[c]ccc1 + [SH] | 362 |
| C-O | O=[C]c1cccc(S)c1 + [O]CCl | 399 |
| C-H | O=C(O[CH]Cl)c1cccc(S)c1 + [H] | 405 |
| C-C | O=[C]OCCl + Sc1c[c]ccc1 | 447 |
| C-H | O=C(OCCl)c1c[c]cc(S)c1 + [H] | 474 |
| C-H | O=C(OCCl)c1cc[c]c(S)c1 + [H] | 474 |
| C-H | O=C(OCCl)c1[c]c(S)ccc1 + [H] | 477 |
| C-H | O=C(OCCl)c1[c]ccc(S)c1 + [H] | 480 |

**O=C(OCCl)c1ccccc1**

| bond | radicals formed | bond dissociation enthalpy (kJ/mol) |
| --- | --- | --- |
| C-Cl | [CH2]OC(=O)c1ccccc1 + [Cl] | 338 |
| C-O | [O]C(=O)c1ccccc1 + [CH2]Cl | 355 |
| C-O | O=[C]c1ccccc1 + [O]CCl | 399 |
| C-H | O=C(O[CH]Cl)c1ccccc1 + [H] | 405 |
| C-C | O=[C]OCCl + [c]1ccccc1 | 448 |
| C-H | O=C(OCCl)c1c[c]ccc1 + [H] | 468 |
| C-H | O=C(OCCl)c1cc[c]cc1 + [H] | 472 |
| C-H | O=C(OCCl)c1[c]cccc1 + [H] | 477 |

**O=C(OCF)c1cccc(-c2ccccc2)c1**

| bond | radicals formed | bond dissociation enthalpy (kJ/mol) |
| --- | --- | --- |
| C-O | [O]C(=O)c1cccc(-c2ccccc2)c1 + [CH2]F | 392 |
| C-O | O=[C]c1cccc(-c2ccccc2)c1 + [O]CF | 397 |
| C-H | O=C(O[CH]F)c1cccc(-c2ccccc2)c1 + [H] | 423 |
| C-C | O=[C]OCF + [c]1cccc(-c2ccccc2)c1 | 451 |
| C-H | O=C(OCF)c1cccc(-c2[c]cccc2)c1 + [H] | 471 |
| C-H | O=C(OCF)c1cc[c]c(-c2ccccc2)c1 + [H] | 471 |
| C-H | O=C(OCF)c1cccc(-c2c[c]ccc2)c1 + [H] | 472 |
| C-H | O=C(OCF)c1c[c]cc(-c2ccccc2)c1 + [H] | 473 |
| C-H | O=C(OCF)c1cccc(-c2cc[c]cc2)c1 + [H] | 473 |
| C-H | O=C(OCF)c1[c]c(-c2ccccc2)ccc1 + [H] | 475 |
| C-H | O=C(OCF)c1[c]ccc(-c2ccccc2)c1 + [H] | 478 |
| C-F | [CH2]OC(=O)c1cccc(-c2ccccc2)c1 + [F] | 479 |
| C-C | O=C(OCF)c1c[c]ccc1 + [c]1ccccc1 | 495 |